**Bonds broken and formed (calculated, isolated molecules, 298.15 K, bond dissociation enthalpies in kJ/mol, ±1.9 kJ/mol)**

CCN(C)C=CCN + C (methane) -> CCN (ethylamine) + C=CN(C)CC; broken C-C in CCN(C)C=CCN 395, C-H in C (methane) 438; formed C-C in CCN (ethylamine) 345, C-H in C=CN(C)CC 472; ΔH 833 - 817 = 16 kJ/mol

CN(C)C=CBr + [H][H] (hydrogen) -> C=CN(C)C + Br (hydrogen bromide); broken C-Br in CN(C)C=CBr 337, H-H in [H][H] (hydrogen) 435; formed C-H in C=CN(C)C 471, Br-H in Br (hydrogen bromide) 365; ΔH 772 - 836 = -64 kJ/mol